# Computed reaction enthalpies from bond strengths (isolated molecules, 298.15 K, bond dissociation enthalpies in kJ/mol, machine-learned potential, ±1.9 kJ/mol)

Cc1ccc[nH]1 + chloromethane, CCl -> ethane, CC + Clc1ccc[nH]1
Broken: C-C in Cc1ccc[nH]1 463.9, C-Cl in chloromethane, CCl 349.7
Formed: C-C in ethane, CC 376.5, C-Cl in Clc1ccc[nH]1 425.3
ΔH = 813.6 - 801.8 = 11.8 kJ/mol